Computed conformers (gas phase, atoms numbered as in the SMILES, hydrogens last, from a machine-learned potential, ±0.1 kcal/mol)

CC(=O)O/C=C/[C@@H]1C[C@H]1CF

| conformer | shape | ΔE (kcal/mol) |
| --- | --- | --- |
| 1 | C1-C2-O4-C5 179°; C2-O4-C5-C6 177°; C5-C6-C7-C8 -25°; C8-C9-C10-F11 150° | 0.00 |
| 2 | C1-C2-O4-C5 179°; C2-O4-C5-C6 176°; C5-C6-C7-C8 102°; C8-C9-C10-F11 152° | 0.44 |
| 3 | C1-C2-O4-C5 180°; C2-O4-C5-C6 180°; C5-C6-C7-C8 95°; C8-C9-C10-F11 -80° | 0.49 |
| 4 | C1-C2-O4-C5 179°; C2-O4-C5-C6 -178°; C5-C6-C7-C8 -25°; C8-C9-C10-F11 35° | 0.89 |
| 5 | C1-C2-O4-C5 -179°; C2-O4-C5-C6 31°; C5-C6-C7-C8 105°; C8-C9-C10-F11 151° | 3.68 |

CC(=O)O/C=C\[C@@H]1C[C@H]1CF

| conformer | shape | ΔE (kcal/mol) |
| --- | --- | --- |
| 1 | C1-C2-O4-C5 179°; C2-O4-C5-C6 178°; C5-C6-C7-C8 -147°; C8-C9-C10-F11 34° | 0.00 |
| 2 | C1-C2-O4-C5 -179°; C2-O4-C5-C6 -169°; C5-C6-C7-C8 138°; C8-C9-C10-F11 153° | 0.81 |
| 3 | C1-C2-O4-C5 -179°; C2-O4-C5-C6 -178°; C5-C6-C7-C8 118°; C8-C9-C10-F11 -83° | 1.04 |
| 4 | C1-C2-O4-C5 -179°; C2-O4-C5-C6 -179°; C5-C6-C7-C8 35°; C8-C9-C10-F11 151° | 1.07 |
| 5 | C1-C2-O4-C5 179°; C2-O4-C5-C6 -179°; C5-C6-C7-C8 -44°; C8-C9-C10-F11 149° | 1.14 |

C(=N\COc1nc[nH]n1)/[C@@H]1CCc2ccncc2N1

| conformer | shape | ΔE (kcal/mol) |
| --- | --- | --- |
| 1 | C1-N2-C3-O4 4°; N2-C3-O4-C5 69°; C3-O4-C5-N6 30°; N2-C1-C10-C11 -146° | 0.00 |
| 2 | C1-N2-C3-O4 0°; N2-C3-O4-C5 82°; C3-O4-C5-N6 6°; N2-C1-C10-C11 120°; hydrogen bond N19-H···N2 2.16 Å | 0.45 |
| 3 | C1-N2-C3-O4 -2°; N2-C3-O4-C5 82°; C3-O4-C5-N6 0°; N2-C1-C10-C11 -123° | 1.61 |
| 4 | C1-N2-C3-O4 -2°; N2-C3-O4-C5 180°; C3-O4-C5-N6 -4°; N2-C1-C10-C11 -121° | 2.84 |

C[C@@H](CN)NC(=O)c1ccccc1

| conformer | shape | ΔE (kcal/mol) |
| --- | --- | --- |
| 1 | C1-C2-C3-N4 68°; C2-C3-N4-H20 -77°; C1-C2-N5-C6 76°; C2-N5-C6-O7 4°; N5-C6-C8-C9 159° | 0.00 |
| 2 | C1-C2-C3-N4 172°; C2-C3-N4-H20 -174°; C1-C2-N5-C6 72°; C2-N5-C6-O7 -12°; N5-C6-C8-C9 157° | 1.00 |
| 3 | C1-C2-C3-N4 179°; C2-C3-N4-H20 51°; C1-C2-N5-C6 140°; C2-N5-C6-O7 2°; N5-C6-C8-C9 25° | 1.67 |
| 4 | C1-C2-C3-N4 -69°; C2-C3-N4-H20 -75°; C1-C2-N5-C6 157°; C2-N5-C6-O7 3°; N5-C6-C8-C9 158° | 1.87 |
| 5 | C1-C2-C3-N4 60°; C2-C3-N4-H20 -61°; C1-C2-N5-C6 155°; C2-N5-C6-O7 3°; N5-C6-C8-C9 157° | 2.38 |

CC(C)(C)C(=O)/C=C/CO

| conformer | shape | ΔE (kcal/mol) |
| --- | --- | --- |
| 1 | C1-C2-C5-O6 -1°; C2-C5-C7-C8 -173°; C7-C8-C9-O10 5°; C8-C9-O10-H24 67° | 0.00 |
| 2 | C1-C2-C5-O6 120°; C2-C5-C7-C8 180°; C7-C8-C9-O10 124°; C8-C9-O10-H24 -57° | 0.79 |
| 3 | C1-C2-C5-O6 120°; C2-C5-C7-C8 -173°; C7-C8-C9-O10 -119°; C8-C9-O10-H24 -64° | 1.66 |
| 4 | C1-C2-C5-O6 120°; C2-C5-C7-C8 175°; C7-C8-C9-O10 130°; C8-C9-O10-H24 170° | 1.77 |
| 5 | C1-C2-C5-O6 119°; C2-C5-C7-C8 -1°; C7-C8-C9-O10 122°; C8-C9-O10-H24 -61° | 3.22 |

CC(=O)N[C@@H]1CCC[C@@H](C(C)=O)N1

| conformer | shape | ΔE (kcal/mol) |
| --- | --- | --- |
| 1 | C1-C2-N4-C5 -176°; C2-N4-C5-C6 -168°; C8-C9-C10-C11 170°; N4 on C5 equatorial; C10 on C9 axial | 0.00 |
| 2 | C1-C2-N4-C5 179°; C2-N4-C5-C6 -174°; C8-C9-C10-C11 95°; N4 on C5 axial; C10 on C9 equatorial; hydrogen bond N13-H···O3 2.29 Å | 0.39 |
| 3 | C1-C2-N4-C5 -179°; C2-N4-C5-C6 -171°; C8-C9-C10-C11 -45°; N4 on C5 axial; C10 on C9 equatorial | 1.24 |
| 4 | C1-C2-N4-C5 175°; C2-N4-C5-C6 -79°; C8-C9-C10-C11 -46°; N4 on C5 equatorial; C10 on C9 axial | 1.60 |
| 5 | C1-C2-N4-C5 179°; C2-N4-C5-C6 -80°; C8-C9-C10-C11 58°; N4 on C5 axial; C10 on C9 equatorial | 3.65 |